Geometry and vibrations (calculated, gas phase, Å, at the energy minimum)

OCC/C=C\[C@H]1C[C@H]1c1ccc(C(F)(F)F)cc1, C14H15F3O:

33
OCC/C=C\[C@H]1C[C@H]1c1ccc(C(F)(F)F)cc1 C14H15F3O
H -2.732 -1.264 -0.752
O -3.235 1.552 -2.966
C -3.426 0.180 -3.261
H -3.037 1.616 -2.027
H -1.344 -0.309 -3.324
H 2.496 -2.686 1.238
C 1.833 -0.839 0.368
C 1.838 0.158 2.959
C 2.206 -1.159 2.718
H -1.261 0.126 0.439
H 1.821 -1.229 -0.641
H -0.315 1.256 -2.296
C -1.249 0.186 -0.644
F 3.113 -1.392 4.878
C -0.297 1.150 -1.222
H -0.468 2.514 0.513
C 0.025 2.405 -0.443
C 1.468 0.975 1.896
H 1.847 0.546 3.967
C 1.456 0.487 0.591
H 1.866 1.535 -1.266
H -2.407 -1.698 -3.132
H -3.551 0.119 -4.340
H 0.160 3.322 -0.995
C -2.238 -0.667 -2.815
F 1.453 -2.659 4.365
C 1.064 1.337 -0.566
C -2.076 -0.618 -1.326
H 1.191 2.003 2.083
H -4.343 -0.193 -2.792
C 2.546 -2.059 3.866
C 2.207 -1.661 1.420
F 3.390 -3.033 3.508

Vibrational wavenumbers, cm⁻¹: 10, 19, 24, 33, 46, 90, 111, 145, 184, 210, 225, 255, 287, 317, 355, 397, 401, 410, 423, 454, 488, 513, 566, 585, 591, 598, 639, 646, 729, 757, 783, 798, 827, 850, 856, 863, 871, 915, 921, 978, 992, 994, 1001, 1019, 1037, 1056, 1073, 1088, 1093, 1103, 1128, 1131, 1172, 1175, 1194, 1204, 1205, 1210, 1242, 1252, 1293, 1326, 1339, 1341, 1357, 1360, 1383, 1406, 1426, 1441, 1464, 1491, 1496, 1520, 1562, 1624, 1668, 1702, 3008, 3046, 3099, 3108, 3140, 3142, 3153, 3161, 3184, 3190, 3197, 3209, 3211, 3236, 3795
Zero-point energy: 165.3 kcal/mol
Entropy at 298.15 K (vibrations below 60 cm^-1 counted as 60): 554.4 J/(mol K)
Rotational constants (GHz): 0.978, 0.155, 0.145

OCC/C=C\[C@H]1C[C@@H]1c1ccc(C(F)(F)F)cc1, C14H15F3O:

33
OCC/C=C\[C@H]1C[C@@H]1c1ccc(C(F)(F)F)cc1 C14H15F3O
C 0.735 0.288 -3.057
C 0.418 -1.168 -0.913
C -0.657 0.121 0.955
H 1.696 3.399 -0.183
H 1.762 0.993 -0.646
C -1.381 -0.982 2.966
H 1.766 3.767 -1.908
C -0.271 -1.880 -2.048
H -1.583 1.123 2.612
F -2.579 -2.050 4.688
H -1.247 -2.300 -1.857
H -0.242 2.586 -2.037
C -0.945 -2.203 2.460
C 1.426 3.034 -1.171
F -1.018 -0.692 5.272
C -0.218 -1.096 0.433
H 1.497 -1.270 -0.906
H -0.553 1.026 0.369
C -1.963 -0.913 4.345
H -1.066 0.144 -1.833
H 2.266 1.575 -3.622
C -0.144 -0.379 -2.060
C -1.237 0.179 2.217
F -2.857 0.075 4.464
C 2.083 1.679 -1.428
H 3.165 1.798 -1.352
O 0.010 2.940 -1.180
H -0.040 -3.203 0.795
C 1.716 1.158 -2.784
C -0.368 -2.254 1.199
H 0.350 -2.439 -2.733
H 0.546 0.046 -4.098
H -1.067 -3.104 3.042

Vibrational wavenumbers, cm⁻¹: 7, 32, 44, 53, 69, 79, 114, 147, 165, 191, 211, 258, 289, 323, 352, 387, 400, 414, 430, 437, 462, 517, 541, 583, 586, 618, 643, 668, 740, 746, 761, 804, 810, 855, 868, 875, 902, 942, 958, 978, 985, 1002, 1011, 1014, 1037, 1065, 1079, 1089, 1092, 1110, 1129, 1132, 1148, 1174, 1200, 1204, 1208, 1218, 1239, 1248, 1282, 1318, 1336, 1345, 1351, 1359, 1386, 1414, 1428, 1439, 1454, 1486, 1504, 1519, 1564, 1623, 1667, 1692, 3015, 3050, 3108, 3119, 3133, 3135, 3139, 3144, 3156, 3176, 3182, 3208, 3209, 3233, 3800
Zero-point energy: 165.3 kcal/mol
Entropy at 298.15 K (vibrations below 60 cm^-1 counted as 60): 555.6 J/(mol K)
Rotational constants (GHz): 0.811, 0.188, 0.165

S[C@H]1C[C@H]1/C=C/[C@H]1CO1, C7H10OS:

19
S[C@H]1C[C@H]1/C=C/[C@H]1CO1 C7H10OS
C 1.017 -1.826 -1.212
H 0.585 1.684 -0.350
C 0.105 1.128 0.447
C -0.942 1.848 1.203
C 1.439 -0.914 -0.075
H 1.550 -2.761 -1.297
H 2.233 -1.340 0.525
C -2.358 1.490 1.057
H 1.261 0.237 -1.954
H -0.048 -0.646 1.515
O -1.619 1.118 2.222
C 1.803 -0.572 -1.487
H -0.716 2.873 1.477
H 2.829 -0.680 -1.801
S -0.659 -1.867 -1.804
H -3.123 2.238 1.222
H -2.608 0.669 0.397
H -1.190 -2.543 -0.778
C 0.442 -0.137 0.693

Vibrational wavenumbers, cm⁻¹: 40, 57, 123, 156, 194, 224, 239, 310, 402, 491, 517, 639, 684, 800, 809, 835, 855, 894, 906, 956, 983, 992, 1045, 1069, 1074, 1090, 1104, 1134, 1146, 1165, 1177, 1221, 1277, 1309, 1315, 1335, 1414, 1430, 1489, 1523, 1724, 2690, 3110, 3130, 3145, 3149, 3161, 3165, 3178, 3211, 3241
Zero-point energy: 96.2 kcal/mol
Entropy at 298.15 K (vibrations below 60 cm^-1 counted as 60): 408.5 J/(mol K)
Rotational constants (GHz): 2.474, 0.767, 0.653

S[C@H]1C[C@@H]1/C=C/[C@@H]1CO1, C7H10OS:

19
S[C@H]1C[C@@H]1/C=C/[C@@H]1CO1 C7H10OS
C -2.043 -0.839 -0.248
H 1.291 -0.381 -1.250
H -2.103 -0.689 -2.459
H -1.532 -1.457 0.477
C -0.023 0.741 -0.045
H 3.282 0.836 -0.285
C -1.429 -0.785 -1.621
S -3.819 -0.859 -0.164
H -0.565 -1.406 -1.795
H -0.079 1.420 0.798
C 1.176 0.272 -0.392
H 3.706 -0.023 2.023
C -1.300 0.396 -0.708
C 2.685 0.108 1.688
H 1.934 -0.512 2.160
C 2.419 0.612 0.335
O 2.291 1.463 1.470
H -3.946 -0.132 0.952
H -1.945 1.234 -0.936

Vibrational wavenumbers, cm⁻¹: 40, 69, 119, 128, 206, 231, 261, 308, 355, 445, 511, 650, 709, 800, 812, 832, 881, 895, 918, 968, 995, 1000, 1030, 1060, 1079, 1095, 1104, 1120, 1141, 1165, 1177, 1233, 1278, 1287, 1310, 1329, 1414, 1432, 1491, 1524, 1719, 2692, 3109, 3129, 3152, 3158, 3165, 3166, 3171, 3208, 3243
Zero-point energy: 96.2 kcal/mol
Entropy at 298.15 K (vibrations below 60 cm^-1 counted as 60): 409.9 J/(mol K)
Rotational constants (GHz): 4.113, 0.511, 0.488